## Computed vibrations (isolated molecules, harmonic)

### CN[C@H]1CC[C@@H](NC(=O)c2ccccc2)N1, C12H17N3O

Frequencies (harmonic, cm-1): 27, 34, 51, 62, 91, 117, 132, 178, 206, 231, 248, 279, 356, 411, 418, 434, 460, 487, 513, 565, 598, 625, 634, 692, 702, 724, 788, 811, 815, 865, 870, 911, 948, 951, 962, 997, 1006, 1013, 1018, 1029, 1046, 1053, 1093, 1100, 1123, 1132, 1152, 1172, 1175, 1192, 1201, 1212, 1244, 1272, 1282, 1303, 1315, 1329, 1336, 1351, 1380, 1387, 1418, 1439, 1459, 1481, 1490, 1502, 1508, 1512, 1522, 1533, 1546, 1629, 1652, 1728, 2973, 2994, 3014, 3054, 3076, 3079, 3114, 3125, 3132, 3180, 3188, 3198, 3207, 3214, 3507, 3522, 3622
Zero-point energy: 746.0 kJ/mol
Entropy at 298.15 K (vibrations below 60 cm^-1 counted as 60): 517.1 J/(mol K)
Rotational constants (GHz): 1.302, 0.222, 0.204

### CN[C@H]1CC[C@H](NCc2ccnnn2)C1, C10H17N5

Frequencies (harmonic, cm-1): 21, 34, 51, 60, 130, 141, 166, 213, 232, 268, 287, 334, 339, 368, 436, 452, 458, 519, 610, 653, 680, 692, 782, 791, 806, 823, 852, 856, 863, 877, 937, 960, 973, 984, 1006, 1011, 1014, 1034, 1055, 1077, 1090, 1104, 1137, 1143, 1157, 1168, 1196, 1210, 1226, 1254, 1260, 1275, 1300, 1321, 1328, 1332, 1346, 1361, 1370, 1395, 1405, 1438, 1459, 1475, 1481, 1483, 1488, 1492, 1504, 1512, 1526, 1581, 1615, 2953, 2968, 2980, 3015, 3046, 3052, 3067, 3072, 3080, 3095, 3106, 3119, 3126, 3194, 3221, 3514, 3546
Zero-point energy: 726.3 kJ/mol
Entropy at 298.15 K (vibrations below 60 cm^-1 counted as 60): 495.8 J/(mol K)
Rotational constants (GHz): 0.888, 0.413, 0.325

### CN[C@H]1CC[C@H](NO)[C@@H]2CNN[C@@H]21, C8H18N4O

Frequencies (harmonic, cm-1): 62, 91, 106, 117, 162, 198, 210, 222, 258, 298, 306, 325, 339, 417, 469, 472, 538, 582, 593, 671, 750, 818, 828, 848, 872, 895, 908, 916, 939, 972, 1003, 1019, 1038, 1047, 1052, 1072, 1090, 1111, 1118, 1135, 1159, 1178, 1184, 1222, 1231, 1241, 1259, 1289, 1301, 1313, 1328, 1339, 1348, 1360, 1380, 1397, 1404, 1412, 1412, 1438, 1460, 1492, 1499, 1502, 1504, 1511, 1514, 1526, 1533, 2976, 2977, 3006, 3030, 3031, 3053, 3054, 3071, 3075, 3083, 3091, 3097, 3126, 3470, 3498, 3517, 3540, 3833
Zero-point energy: 736.5 kJ/mol
Entropy at 298.15 K (vibrations below 60 cm^-1 counted as 60): 460.9 J/(mol K)
Rotational constants (GHz): 1.241, 0.596, 0.465

### CN[C@H]1CC[C@@H](NS(=O)(=O)c2ccc(C(C)C)c(Cl)c2Br)C1, C15H22BrClN2O2S

Frequencies (harmonic, cm-1): 11, 24, 35, 51, 63, 76, 85, 118, 144, 156, 166, 176, 186, 204, 215, 231, 243, 245, 264, 281, 287, 290, 305, 321, 370, 379, 393, 421, 429, 441, 461, 493, 511, 550, 562, 591, 628, 637, 666, 685, 750, 754, 756, 822, 842, 844, 854, 854, 877, 912, 926, 937, 939, 979, 980, 989, 1002, 1011, 1046, 1082, 1087, 1093, 1101, 1140, 1141, 1156, 1161, 1167, 1184, 1191, 1208, 1215, 1234, 1254, 1262, 1266, 1286, 1314, 1326, 1334, 1338, 1357, 1361, 1363, 1391, 1395, 1404, 1407, 1425, 1459, 1462, 1469, 1476, 1481, 1494, 1495, 1500, 1501, 1511, 1514, 1520, 1524, 1587, 1620, 2976, 2981, 3034, 3037, 3048, 3053, 3062, 3077, 3086, 3093, 3108, 3109, 3114, 3120, 3121, 3127, 3132, 3133, 3208, 3223, 3506, 3513
Zero-point energy: 948.5 kJ/mol
Entropy at 298.15 K (vibrations below 60 cm^-1 counted as 60): 660.5 J/(mol K)
Rotational constants (GHz): 0.281, 0.151, 0.147

### CN[C@H]1CC[C@@H](Nc2cn[nH]c2)c2cnccc21, C13H17N5

Frequencies (harmonic, cm-1): 29, 52, 60, 72, 97, 124, 161, 196, 210, 231, 284, 296, 316, 357, 383, 404, 442, 458, 465, 496, 530, 574, 607, 634, 650, 688, 704, 738, 753, 767, 792, 814, 845, 850, 874, 901, 930, 944, 958, 994, 1006, 1012, 1023, 1060, 1071, 1077, 1090, 1132, 1145, 1160, 1164, 1186, 1188, 1214, 1218, 1236, 1248, 1256, 1285, 1297, 1334, 1342, 1345, 1356, 1366, 1384, 1390, 1400, 1419, 1448, 1459, 1486, 1487, 1494, 1494, 1503, 1522, 1531, 1532, 1610, 1636, 1641, 2961, 2986, 2997, 3029, 3037, 3076, 3094, 3097, 3122, 3138, 3175, 3215, 3250, 3274, 3506, 3571, 3696
Zero-point energy: 778.5 kJ/mol
Entropy at 298.15 K (vibrations below 60 cm^-1 counted as 60): 524.9 J/(mol K)
Rotational constants (GHz): 0.701, 0.252, 0.202